# Isomers, computed (gas phase, 298.15 K)

## C10H16 (±0.2 kcal/mol)

isomer: enthalpy above the lowest of these (kcal/mol)
C/C(=C/C1CCC1)C1CC1: 0.4
C/C(=C\C1CCC1)C1CC1: 0.0

## C7H14O2 (±0.4 kcal/mol)

CO/C=C/OCC(C)C: 50.5
CC(=O)CCCCCO: 16.3
CC(=O)O[C@H](C)C(C)C: 0.0
CCCC(=O)CCCO: 16.2
COC(C)(C)CC(C)=O: 22.6

## C10H14O2 (±0.2 kcal/mol)

CC#CCC(=O)/C=C(\O)C(C)C: 0.0
CC#CCC(=O)/C=C(/O)C(C)C: 10.7

## C13H17FN2O (±0.3 kcal/mol)

F[C@]12CCC[C@H]1CC[C@@H](Oc1ccncn1)C2: 0.3
F[C@]12CCC[C@@H]1CC[C@@H](Oc1ccncn1)C2: 0.2
F[C@]12CCC[C@@H]1CC[C@H](Oc1ccncn1)C2: 1.7
F[C@]12CCC[C@H]1CC[C@H](Oc1ccncn1)C2: 0.0

## C9H6F3N (±0.6 kcal/mol)

FC(F)(F)c1cccc2cc[nH]c12: 0.2
FC(F)(F)c1cc2ccccc2[nH]1: 2.5
FC(F)(F)c1ccc2cc[nH]c2c1: 0.0
CC#Cc1cccnc1C(F)(F)F: 45.5
N#CCc1ccc(C(F)(F)F)cc1: 10.3
N#Cc1cccc(CC(F)(F)F)c1: 5.4
N#CCc1cccc(C(F)(F)F)c1: 10.4

## C10H11F2NOS (±0.7 kcal/mol)

Oc1ccc(C(F)F)nc1SC1CCC1: 13.2
Nc1ccc(COC(=S)CC(F)F)cc1: 0.0

## C11H8ClF2N5O3S (±1 kcal/mol)

NC(=O)N(O)c1ccnc(/C(=C(/Cl)c2nnc(O)s2)C(F)F)c1: 0.0
C#CN(C(=O)Nc1cnc(OCC)s1)C(F)(F)c1nnc(Cl)o1: 28.6

## C6H12O2S (±0.19 kcal/mol)

CCC[C@H](C=O)[S@](C)=O: 0.0
CCC[C@H](C=O)[S@@](C)=O: 0.8